**Conformers, computed (gas phase, atoms numbered as in the SMILES, hydrogens last, machine-learned potential, ±0.004 eV)**

**O=C(O)C[C@@H](CO)OC(F)(F)F**

conformer: shape | ΔE (eV)
1: O1-C2-O3-H13 -1°; O1-C2-C4-C5 -29°; C2-C4-C5-C6 170°; C4-C5-C6-O7 56°; C5-C6-O7-H19 64° | 0.000
2: O1-C2-O3-H13 0°; O1-C2-C4-C5 -24°; C2-C4-C5-C6 171°; C4-C5-C6-O7 58°; C5-C6-O7-H19 71° | 0.013
3: O1-C2-O3-H13 -2°; O1-C2-C4-C5 119°; C2-C4-C5-C6 178°; C4-C5-C6-O7 57°; C5-C6-O7-H19 63° | 0.029
4: O1-C2-O3-H13 1°; O1-C2-C4-C5 9°; C2-C4-C5-C6 66°; C4-C5-C6-O7 47°; C5-C6-O7-H19 174° | 0.031
5: O1-C2-O3-H13 2°; O1-C2-C4-C5 -88°; C2-C4-C5-C6 65°; C4-C5-C6-O7 -73°; C5-C6-O7-H19 79°; hydrogen bond O7-H···O1 2.06 Å | 0.036

**CC/C(=C/B(O)O)c1nncn1C(C)=O**

1: C1-C2-C3-C4 97°; C3-C4-B5-O6 30°; C4-B5-O6-H22 1°; C4-B5-O7-H23 -178°; C2-C3-C8-N9 111°; hydrogen bond O6-H···N9 1.95 Å | 0.000
2: C1-C2-C3-C4 -109°; C3-C4-B5-O6 152°; C4-B5-O6-H22 178°; C4-B5-O7-H23 0°; C2-C3-C8-N9 -119°; hydrogen bond O7-H···N9 1.91 Å | 0.002
3: C1-C2-C3-C4 110°; C3-C4-B5-O6 -145°; C4-B5-O6-H22 3°; C4-B5-O7-H23 -1°; C2-C3-C8-N9 114°; hydrogen bond O7-H···N9 1.98 Å | 0.113
4: C1-C2-C3-C4 119°; C3-C4-B5-O6 37°; C4-B5-O6-H22 -2°; C4-B5-O7-H23 3°; C2-C3-C8-N9 117°; hydrogen bond O6-H···N9 1.96 Å | 0.115
5: C1-C2-C3-C4 -127°; C3-C4-B5-O6 -145°; C4-B5-O6-H22 -1°; C4-B5-O7-H23 5°; C2-C3-C8-N9 85°; hydrogen bond O7-H···N9 2.27 Å | 0.229

**CC/C(=C\B(O)O)c1nncn1C(C)=O**

1: C1-C2-C3-C4 107°; C3-C4-B5-O6 164°; C4-B5-O6-H22 -4°; C4-B5-O7-H23 -180°; C2-C3-C8-N9 -45° | 0.000
2: C1-C2-C3-C4 88°; C3-C4-B5-O6 177°; C4-B5-O6-H22 0°; C4-B5-O7-H23 -180°; C2-C3-C8-N9 115° | 0.008
3: C1-C2-C3-C4 -84°; C3-C4-B5-O6 -6°; C4-B5-O6-H22 180°; C4-B5-O7-H23 -2°; C2-C3-C8-N9 -39° | 0.046
4: C1-C2-C3-C4 89°; C3-C4-B5-O6 178°; C4-B5-O6-H22 179°; C4-B5-O7-H23 -179°; C2-C3-C8-N9 102° | 0.130

**C#CCc1cccc(/C=C/OC)c1**

1: C2-C3-C4-C5 179°; C7-C8-C9-C10 -172°; C9-C10-O11-C12 0° | 0.000
2: C2-C3-C4-C5 67°; C7-C8-C9-C10 161°; C9-C10-O11-C12 -1° | 0.027
3: C2-C3-C4-C5 -96°; C7-C8-C9-C10 20°; C9-C10-O11-C12 1° | 0.029
4: C2-C3-C4-C5 -15°; C7-C8-C9-C10 16°; C9-C10-O11-C12 -171° | 0.095
5: C2-C3-C4-C5 97°; C7-C8-C9-C10 -155°; C9-C10-O11-C12 -161° | 0.111